Conformers (calculated, gas phase, atoms numbered as in the SMILES, hydrogens last, from a machine-learned potential, ±0.4 kJ/mol)

C[C@@H](c1c[nH]nn1)c1nnc(C(C)(C)CCC(F)(F)F)o1

conformer: shape, relative energy (kJ/mol)
1: C1-C2-C3-C4 99°; C1-C2-C8-N9 -8°; N10-C11-C12-C13 10°; C11-C12-C15-C16 65°; C12-C15-C16-C17 -163°, 0.00
2: C1-C2-C3-C4 88°; C1-C2-C8-N9 -47°; N10-C11-C12-C13 -129°; C11-C12-C15-C16 -63°; C12-C15-C16-C17 171°, 3.83
3: C1-C2-C3-C4 84°; C1-C2-C8-N9 -32°; N10-C11-C12-C13 -130°; C11-C12-C15-C16 -66°; C12-C15-C16-C17 -179°, 4.81
4: C1-C2-C3-C4 119°; C1-C2-C8-N9 118°; N10-C11-C12-C13 119°; C11-C12-C15-C16 61°; C12-C15-C16-C17 -173°, 5.74
5: C1-C2-C3-C4 -148°; C1-C2-C8-N9 127°; N10-C11-C12-C13 133°; C11-C12-C15-C16 66°; C12-C15-C16-C17 178°, 6.52

C[C@@H](c1cc(B(O)O)c(C(F)F)nn1)C(C)(C)C

1: C1-C2-C3-C4 44°; C4-C5-B6-O7 39°; C5-B6-O7-H24 7°; C5-B6-O8-H25 -7°; C5-C9-C10-F11 50°, 0.00
2: C1-C2-C3-C4 -133°; C4-C5-B6-O7 -153°; C5-B6-O7-H24 5°; C5-B6-O8-H25 -177°; C5-C9-C10-F11 173°, 1.91
3: C1-C2-C3-C4 -131°; C4-C5-B6-O7 109°; C5-B6-O7-H24 179°; C5-B6-O8-H25 -7°; C5-C9-C10-F11 -37°, 2.38
4: C1-C2-C3-C4 46°; C4-C5-B6-O7 137°; C5-B6-O7-H24 179°; C5-B6-O8-H25 177°; C5-C9-C10-F11 76°, 11.36
5: C1-C2-C3-C4 -136°; C4-C5-B6-O7 -146°; C5-B6-O7-H24 -179°; C5-B6-O8-H25 -177°; C5-C9-C10-F11 172°, 17.23

C[C@@H](c1cc(/C(=C/C(N)=O)S(N)(=O)=O)c(/C=C/O)s1)[N+](=O)[O-]

1: C1-C2-C3-C4 6°; C4-C5-C6-C7 -133°; C6-C7-C8-N9 -122°; C7-C8-N9-H29 173°; C5-C6-S11-N12 97°; hydrogen bond N12-H···O10 2.11 Å, 0.00
2: C1-C2-C3-C4 41°; C4-C5-C6-C7 -57°; C6-C7-C8-N9 121°; C7-C8-N9-H29 -173°; C5-C6-S11-N12 -100°; hydrogen bond N12-H···O10 2.05 Å, 4.72
3: C1-C2-C3-C4 34°; C4-C5-C6-C7 133°; C6-C7-C8-N9 -135°; C7-C8-N9-H29 15°; C5-C6-S11-N12 119°; hydrogen bond N12-H···O10 1.91 Å, 6.35
4: C1-C2-C3-C4 42°; C4-C5-C6-C7 72°; C6-C7-C8-N9 131°; C7-C8-N9-H29 -174°; C5-C6-S11-N12 -109°; hydrogen bond N12-H···O10 2.02 Å, 10.34
5: C1-C2-C3-C4 44°; C4-C5-C6-C7 70°; C6-C7-C8-N9 58°; C7-C8-N9-H29 -17°; C5-C6-S11-N12 -9°; hydrogen bond N9-H···O13 2.12 Å, 11.54

C[C@@H](c1cc(/C(=C/C(N)=O)S(N)(=O)=O)c(/C=C\O)s1)[N+](=O)[O-]

1: C1-C2-C3-C4 34°; C4-C5-C6-C7 100°; C6-C7-C8-N9 153°; C7-C8-N9-H29 -174°; C5-C6-S11-N12 -128°; hydrogen bond N12-H···O10 1.88 Å; hydrogen bond O18-H···O14 2.02 Å, 0.00
2: C1-C2-C3-C4 28°; C4-C5-C6-C7 116°; C6-C7-C8-N9 -154°; C7-C8-N9-H29 178°; C5-C6-S11-N12 -151°; hydrogen bond N12-H···O10 2.07 Å; hydrogen bond O18-H···O14 1.96 Å, 12.82
3: C1-C2-C3-C4 45°; C4-C5-C6-C7 55°; C6-C7-C8-N9 125°; C7-C8-N9-H29 -21°; C5-C6-S11-N12 -112°; hydrogen bond N12-H···O10 2.02 Å, 16.07
4: C1-C2-C3-C4 -141°; C4-C5-C6-C7 113°; C6-C7-C8-N9 65°; C7-C8-N9-H29 -171°; C5-C6-S11-N12 -16°, 20.65
5: C1-C2-C3-C4 49°; C4-C5-C6-C7 56°; C6-C7-C8-N9 -141°; C7-C8-N9-H29 12°; C5-C6-S11-N12 120°; hydrogen bond N12-H···O10 1.85 Å; hydrogen bond O18-H···O14 2.03 Å, 20.74

C[C@@H](c1cc(/C(=C\C(N)=O)S(N)(=O)=O)c(/C=C/O)s1)[N+](=O)[O-]

1: C1-C2-C3-C4 18°; C4-C5-C6-C7 74°; C6-C7-C8-N9 37°; C7-C8-N9-H29 -172°; C5-C6-S11-N12 60°, 0.00
2: C1-C2-C3-C4 25°; C4-C5-C6-C7 102°; C6-C7-C8-N9 -38°; C7-C8-N9-H29 179°; C5-C6-S11-N12 173°, 5.77
3: C1-C2-C3-C4 -129°; C4-C5-C6-C7 -115°; C6-C7-C8-N9 -168°; C7-C8-N9-H29 0°; C5-C6-S11-N12 62°, 7.60
4: C1-C2-C3-C4 52°; C4-C5-C6-C7 78°; C6-C7-C8-N9 180°; C7-C8-N9-H29 -180°; C5-C6-S11-N12 54°, 7.64
5: C1-C2-C3-C4 -127°; C4-C5-C6-C7 -116°; C6-C7-C8-N9 178°; C7-C8-N9-H29 -8°; C5-C6-S11-N12 63°, 8.09

C[C@@H](c1cc(/C(=C\C(N)=O)S(N)(=O)=O)c(/C=C\O)s1)[N+](=O)[O-]

1: C1-C2-C3-C4 37°; C4-C5-C6-C7 -79°; C6-C7-C8-N9 159°; C7-C8-N9-H29 1°; C5-C6-S11-N12 -61°; hydrogen bond O18-H···O10 1.86 Å, 0.00
2: C1-C2-C3-C4 25°; C4-C5-C6-C7 -119°; C6-C7-C8-N9 -156°; C7-C8-N9-H29 9°; C5-C6-S11-N12 58°; hydrogen bond O18-H···O10 1.94 Å, 3.97
3: C1-C2-C3-C4 22°; C4-C5-C6-C7 -126°; C6-C7-C8-N9 41°; C7-C8-N9-H29 -176°; C5-C6-S11-N12 57°, 4.04
4: C1-C2-C3-C4 -127°; C4-C5-C6-C7 -121°; C6-C7-C8-N9 34°; C7-C8-N9-H29 -176°; C5-C6-S11-N12 169°; hydrogen bond O18-H···O14 1.93 Å, 4.13
5: C1-C2-C3-C4 26°; C4-C5-C6-C7 -128°; C6-C7-C8-N9 -157°; C7-C8-N9-H29 176°; C5-C6-S11-N12 53°, 4.64